**Calculated enthalpies of isomers (gas phase, 298.15 K)**

C13H11N3O6S (±1 kcal/mol):

isomer                                               ΔH relative to the lowest isomer listed (kcal/mol)
Cc1cc(OC(=O)c2cc(C(=O)O)cnn2)ccc1S(N)(=O)=O          0.0
NS(=O)(=O)[C@@H](C(=O)c1ccc[nH]1)c1nc(OC=O)cc2c1CO2  21.0

C7H10O4S (±0.2 kcal/mol):

isomer                          ΔH relative to the lowest isomer listed (kcal/mol)
COC(=O)[C@@H]1C[C@@H](SC)OC1=O  0.0
COC(=O)[C@@H]1C[C@H](SC)OC1=O   1.1

C16H22F3N3 (±0.3 kcal/mol):

isomer                                              ΔH relative to the lowest isomer listed (kcal/mol)
CCc1cncnc1/C=C/[C@@H]1CC[C@H](C)CN[C@H]1C(F)(F)F    0.0
CCc1cncnc1/C=C/[C@@H]1CC[C@H](C)CN[C@@H]1C(F)(F)F   0.4
CCc1cncnc1/C=C\[C@@H]1CC[C@@H](C)CN[C@@H]1C(F)(F)F  0.4
CCc1cncnc1/C=C\[C@@H]1CC[C@H](C)CN[C@@H]1C(F)(F)F   1.6

C3H5NO4 (±0.18 kcal/mol):

isomer                  ΔH relative to the lowest isomer listed (kcal/mol)
O=[N+]([O-])/C=C/C(O)O  0.0
O=[N+]([O-])/C=C\C(O)O  2.4